## Conformers of C/N=C(/C)C(F)F, computed (isolated molecules, atoms numbered as in the SMILES, hydrogens last, ±0.4 kJ/mol)

| conformer | shape | relative energy (kJ/mol) |
| --- | --- | --- |
| 1 | N2-C3-C5-F6 87° | 0.0 |
| 2 | N2-C3-C5-F6 60° | 4.4 |

14
C/N=C(/C)C(F)F conformer 1, 0.0 kJ/mol
C -0.333 -0.399 1.962
N 0.538 0.316 1.035
C 0.325 0.235 -0.215
C 1.191 0.976 -1.185
C -0.808 -0.584 -0.804
F -1.940 0.173 -0.845
F -0.519 -0.942 -2.079
H -1.392 -0.295 1.726
H -0.077 -1.460 1.981
H -0.166 -0.004 2.959
H 0.580 1.577 -1.859
H 1.869 1.615 -0.630
H 1.761 0.281 -1.801
H -1.029 -1.490 -0.245

14
C/N=C(/C)C(F)F conformer 2, 4.4 kJ/mol
C 1.833 0.680 0.558
N 1.109 -0.239 -0.304
C -0.157 -0.310 -0.296
C -0.862 -1.272 -1.202
C -1.085 0.522 0.581
F -0.933 1.849 0.327
F -0.815 0.326 1.898
H 2.475 1.287 -0.077
H 2.484 0.086 1.198
H 1.221 1.331 1.177
H -1.535 -0.740 -1.876
H -0.132 -1.826 -1.782
H -1.470 -1.969 -0.622
H -2.133 0.275 0.420